# Binding of pairs of molecules, computed (gas phase, best geometry found, against the relaxed molecules far apart, machine-learned potential, ±0.1 kcal/mol)

pair	energy gained on contact (kcal/mol)	closest contact
NC(=O)CCO with fluoromethane, CF	3.6	H···F 1.96 Å
OC(O)([SiH3])CS with N-methylacetamide, CNC(C)=O	6.3	O···H 2.02 Å
NC(=O)C1CC1 with methylamine, CN	7.3	H···N 2.06 Å
2-hydroxypyridine, Oc1ccccn1 with butane, CCCC	3.6	O···H 2.77 Å